# Deprotonation enthalpies, calculated (gas phase, 298.15 K, from a machine-learned potential, ±2 kJ/mol)

## CCCC(=O)CCC

ion formed: atom, deprotonation enthalpy (kJ/mol)
CC[CH-]C(=O)CCC: C, 1529

## CC(=O)OCC(=O)C=CCS

CC(=O)OCC(=O)C=CC[S-]: S, 1419
CC(=O)O[CH-]C(=O)C=CCS: C, 1462
[CH2-]C(=O)OCC(=O)C=CCS: C, 1513

## Cc1ccc(P(=O)(O)O)cc1

Cc1ccc(P(=O)([O-])O)cc1: O, 1375